## Calculated conformers (gas phase, atoms numbered as in the SMILES, hydrogens last, from a machine-learned potential, ±0.1 kcal/mol)

### COc1ccc(/C=C(\CCl)C2CC2)cc1

conformer	shape	energy above the lowest (kcal/mol)
1	C1-O2-C3-C4 179°; C5-C6-C7-C8 144°; C7-C8-C9-Cl10 104°; C7-C8-C11-C12 -96°	0.00
2	C1-O2-C3-C4 0°; C5-C6-C7-C8 142°; C7-C8-C9-Cl10 104°; C7-C8-C11-C12 27°	0.07
3	C1-O2-C3-C4 -180°; C5-C6-C7-C8 -37°; C7-C8-C9-Cl10 104°; C7-C8-C11-C12 -93°	0.16

### ONc1ccccc1B(O)O

conformer	shape	energy above the lowest (kcal/mol)
1	H12-O1-N2-C3 121°; O1-N2-C3-C4 -28°; C7-C8-B9-O10 158°; C8-B9-O10-H18 -180°; C8-B9-O11-H19 -5°; hydrogen bond N2-H···O10 2.02 Å	0.00
2	H12-O1-N2-C3 58°; O1-N2-C3-C4 27°; C7-C8-B9-O10 -158°; C8-B9-O10-H18 -180°; C8-B9-O11-H19 6°; hydrogen bond N2-H···O10 2.00 Å	2.08
3	H12-O1-N2-C3 121°; O1-N2-C3-C4 -31°; C7-C8-B9-O10 -8°; C8-B9-O10-H18 178°; C8-B9-O11-H19 -179°; hydrogen bond N2-H···O11 2.01 Å	2.66
4	H12-O1-N2-C3 -102°; O1-N2-C3-C4 -127°; C7-C8-B9-O10 11°; C8-B9-O10-H18 -178°; C8-B9-O11-H19 174°; hydrogen bond O1-H···O11 1.96 Å	4.77